Calculated reaction thermochemistry (gas phase, 298.15 K, ±3 kJ/mol)

reaction: type; reaction enthalpy (kJ/mol); Gibbs energy of reaction (kJ/mol)
C#Cc1cscc1C + chlorine, ClCl → C#Cc1cscc1CCl + hydrogen chloride, Cl: chlorination of a saturated carbon; -109.9; -107.4
C#Cc1cscc1C + chlorine, ClCl → C#Cc1c(C)csc1Cl + hydrogen chloride, Cl: chlorination of the aromatic ring; -105.8; -104.0
C#Cc1cscc1C#N + chlorine, ClCl → C#Cc1csc(Cl)c1C#N + hydrogen chloride, Cl: chlorination of the aromatic ring; -99.6; -98.0
C#Cc1cscc1C#N + methane, C → C#Cc1cscc1C + hydrogen cyanide, C#N: exchange of groups with methane; 26.2; 23.5